**Calculated conformers (gas phase, atoms numbered as in the SMILES, hydrogens last, ±0.1 kcal/mol)**

**O=C(O)[C@@H](Cl)C[C@@H]1CO1**

conformer: shape | energy above the lowest (kcal/mol)
- 1: O1-C2-O3-H10 2°; O1-C2-C4-Cl5 -104°; C2-C4-C6-C7 67°; C4-C6-C7-C8 136° | 0.00
- 2: O1-C2-O3-H10 -3°; O1-C2-C4-Cl5 104°; C2-C4-C6-C7 61°; C4-C6-C7-C8 140° | 1.26
- 3: O1-C2-O3-H10 -5°; O1-C2-C4-Cl5 -15°; C2-C4-C6-C7 -56°; C4-C6-C7-C8 148° | 1.43
- 4: O1-C2-O3-H10 2°; O1-C2-C4-Cl5 -105°; C2-C4-C6-C7 161°; C4-C6-C7-C8 19° | 1.43
- 5: O1-C2-O3-H10 -2°; O1-C2-C4-Cl5 119°; C2-C4-C6-C7 61°; C4-C6-C7-C8 -94° | 1.56

**O=C(O)[C@@H](Cl)C[C@H]1CO1**

- 1: O1-C2-O3-H10 2°; O1-C2-C4-Cl5 -105°; C2-C4-C6-C7 175°; C4-C6-C7-C8 -138° | 0.00
- 2: O1-C2-O3-H10 -2°; O1-C2-C4-Cl5 114°; C2-C4-C6-C7 173°; C4-C6-C7-C8 -139° | 0.72
- 3: O1-C2-O3-H10 3°; O1-C2-C4-Cl5 -101°; C2-C4-C6-C7 177°; C4-C6-C7-C8 100° | 1.20
- 4: O1-C2-O3-H10 2°; O1-C2-C4-Cl5 -103°; C2-C4-C6-C7 64°; C4-C6-C7-C8 84° | 1.22
- 5: O1-C2-O3-H10 -2°; O1-C2-C4-Cl5 115°; C2-C4-C6-C7 173°; C4-C6-C7-C8 98° | 1.46

**CC(=O)Nc1nc(-c2ccccc2)cs1**

- 1: C1-C2-N4-C5 -178°; C2-N4-C5-N6 180°; N6-C7-C8-C9 17° | 0.00
- 2: C1-C2-N4-C5 0°; C2-N4-C5-N6 0°; N6-C7-C8-C9 -165° | 4.19
- 3: C1-C2-N4-C5 0°; C2-N4-C5-N6 180°; N6-C7-C8-C9 -164° | 4.68

**C=CN[C@@](F)(NOB(O)O)N(N)c1ccoc1NO**

- 1: C1-C2-N3-C4 -151°; C2-N3-C4-F5 -62°; N3-C4-N6-O7 63°; C4-N6-O7-B8 -129°; N6-O7-B8-O9 177°; hydrogen bond N3-H···O19 2.12 Å | 0.00
- 2: C1-C2-N3-C4 -142°; C2-N3-C4-F5 -59°; N3-C4-N6-O7 57°; C4-N6-O7-B8 -139°; N6-O7-B8-O9 -179°; hydrogen bond N6-H···O19 2.25 Å; hydrogen bond N18-H···O7 2.21 Å | 2.01
- 3: C1-C2-N3-C4 -8°; C2-N3-C4-F5 57°; N3-C4-N6-O7 179°; C4-N6-O7-B8 -144°; N6-O7-B8-O9 2° | 6.73
- 4: C1-C2-N3-C4 165°; C2-N3-C4-F5 167°; N3-C4-N6-O7 56°; C4-N6-O7-B8 127°; N6-O7-B8-O9 12°; hydrogen bond O19-H···O10 2.03 Å | 7.35
- 5: C1-C2-N3-C4 143°; C2-N3-C4-F5 36°; N3-C4-N6-O7 -166°; C4-N6-O7-B8 -125°; N6-O7-B8-O9 -178° | 8.79

**NC(=O)COC(=O)CC=O**

- 1: H11-N1-C2-O3 176°; N1-C2-C4-O5 1°; C2-C4-O5-C6 88°; C4-O5-C6-O7 1°; O5-C6-C8-C9 75°; hydrogen bond N1-H···O10 2.06 Å | 0.00
- 2: H11-N1-C2-O3 -1°; N1-C2-C4-O5 -2°; C2-C4-O5-C6 177°; C4-O5-C6-O7 1°; O5-C6-C8-C9 -160° | 3.27
- 3: H11-N1-C2-O3 179°; N1-C2-C4-O5 -1°; C2-C4-O5-C6 178°; C4-O5-C6-O7 1°; O5-C6-C8-C9 -39° | 3.35

**CN(C)[C@@H]1CC[C@H](CN)C[C@@H]1Cc1ccccc1**

- 1: C1-N2-C4-C5 -78°; C6-C7-C8-N9 175°; C7-C8-N9-H33 -171°; C10-C11-C12-C13 170°; C11-C12-C13-C14 106°; N2 on C4 axial; C8 on C7 equatorial; C12 on C11 equatorial | 0.00
- 2: C1-N2-C4-C5 -79°; C6-C7-C8-N9 174°; C7-C8-N9-H33 -70°; C10-C11-C12-C13 172°; C11-C12-C13-C14 -71°; N2 on C4 axial; C8 on C7 equatorial; C12 on C11 equatorial | 0.05
- 3: C1-N2-C4-C5 -74°; C6-C7-C8-N9 62°; C7-C8-N9-H33 -73°; C10-C11-C12-C13 59°; C11-C12-C13-C14 72°; N2 on C4 axial; C8 on C7 equatorial; C12 on C11 equatorial | 1.25
- 4: C1-N2-C4-C5 -30°; C6-C7-C8-N9 -62°; C7-C8-N9-H33 -71°; C10-C11-C12-C13 175°; C11-C12-C13-C14 -31°; N2 on C4 axial; C8 on C7 equatorial; C12 on C11 equatorial | 2.65
- 5: C1-N2-C4-C5 -52°; C6-C7-C8-N9 57°; C7-C8-N9-H33 65°; C10-C11-C12-C13 59°; C11-C12-C13-C14 -105° | 3.45